Conformers, calculated (isolated molecules, atoms numbered as in the SMILES, hydrogens last, from a machine-learned potential, ±0.004 eV)

C=CC[C@@H](C=O)CC(C)(C)C:

conformer: shape, ΔE (eV)
1: C1-C2-C3-C4 117°; C2-C3-C4-C5 165°; C3-C4-C5-O6 111°; C3-C4-C7-C8 149°; C4-C7-C8-C9 174°, 0.000
2: C1-C2-C3-C4 115°; C2-C3-C4-C5 71°; C3-C4-C5-O6 5°; C3-C4-C7-C8 98°; C4-C7-C8-C9 68°, 0.026
3: C1-C2-C3-C4 -122°; C2-C3-C4-C5 59°; C3-C4-C5-O6 -114°; C3-C4-C7-C8 157°; C4-C7-C8-C9 176°, 0.028
4: C1-C2-C3-C4 120°; C2-C3-C4-C5 65°; C3-C4-C5-O6 -105°; C3-C4-C7-C8 162°; C4-C7-C8-C9 -65°, 0.033
5: C1-C2-C3-C4 119°; C2-C3-C4-C5 -66°; C3-C4-C5-O6 122°; C3-C4-C7-C8 143°; C4-C7-C8-C9 -67°, 0.037

C=CC[C@@H](C=O)C[C@@H]1CO1:

1: C1-C2-C3-C4 -124°; C2-C3-C4-C5 -70°; C3-C4-C5-O6 124°; C3-C4-C7-C8 60°; C4-C7-C8-C9 133°, 0.000
2: C1-C2-C3-C4 -121°; C2-C3-C4-C5 68°; C3-C4-C5-O6 132°; C3-C4-C7-C8 -54°; C4-C7-C8-C9 149°, 0.018
3: C1-C2-C3-C4 117°; C2-C3-C4-C5 167°; C3-C4-C5-O6 3°; C3-C4-C7-C8 166°; C4-C7-C8-C9 147°, 0.022
4: C1-C2-C3-C4 -125°; C2-C3-C4-C5 -68°; C3-C4-C5-O6 -5°; C3-C4-C7-C8 65°; C4-C7-C8-C9 -105°, 0.026
5: C1-C2-C3-C4 114°; C2-C3-C4-C5 -67°; C3-C4-C5-O6 133°; C3-C4-C7-C8 58°; C4-C7-C8-C9 132°, 0.030

C=CC[C@@H](C=O)C[C@H]1CO1:

1: C1-C2-C3-C4 119°; C2-C3-C4-C5 168°; C3-C4-C5-O6 118°; C3-C4-C7-C8 169°; C4-C7-C8-C9 -137°, 0.000
2: C1-C2-C3-C4 -6°; C2-C3-C4-C5 162°; C3-C4-C5-O6 123°; C3-C4-C7-C8 162°; C4-C7-C8-C9 -137°, 0.014
3: C1-C2-C3-C4 -112°; C2-C3-C4-C5 -62°; C3-C4-C5-O6 130°; C3-C4-C7-C8 69°; C4-C7-C8-C9 -147°, 0.018
4: C1-C2-C3-C4 -120°; C2-C3-C4-C5 64°; C3-C4-C5-O6 114°; C3-C4-C7-C8 170°; C4-C7-C8-C9 -137°, 0.029
5: C1-C2-C3-C4 115°; C2-C3-C4-C5 -67°; C3-C4-C5-O6 126°; C3-C4-C7-C8 163°; C4-C7-C8-C9 -139°, 0.029

C=CC[C@@H](C=O)CCCl:

1: C1-C2-C3-C4 119°; C2-C3-C4-C5 169°; C3-C4-C5-O6 116°; C3-C4-C7-C8 171°; C4-C7-C8-Cl9 -62°, 0.000
2: C1-C2-C3-C4 -120°; C2-C3-C4-C5 64°; C3-C4-C5-O6 114°; C3-C4-C7-C8 172°; C4-C7-C8-Cl9 -62°, 0.027
3: C1-C2-C3-C4 -115°; C2-C3-C4-C5 167°; C3-C4-C5-O6 115°; C3-C4-C7-C8 173°; C4-C7-C8-Cl9 -63°, 0.040
4: C1-C2-C3-C4 118°; C2-C3-C4-C5 167°; C3-C4-C5-O6 118°; C3-C4-C7-C8 169°; C4-C7-C8-Cl9 -176°, 0.054
5: C1-C2-C3-C4 -120°; C2-C3-C4-C5 -72°; C3-C4-C5-O6 -3°; C3-C4-C7-C8 61°; C4-C7-C8-Cl9 175°, 0.065

C=CC[C@@H](C=O)CCO:

1: C1-C2-C3-C4 118°; C2-C3-C4-C5 166°; C3-C4-C5-O6 116°; C3-C4-C7-C8 157°; C4-C7-C8-O9 51°; hydrogen bond O9-H···O6 2.21 Å, 0.000
2: C1-C2-C3-C4 116°; C2-C3-C4-C5 -66°; C3-C4-C5-O6 131°; C3-C4-C7-C8 151°; C4-C7-C8-O9 51°; hydrogen bond O9-H···O6 2.11 Å, 0.027
3: C1-C2-C3-C4 -6°; C2-C3-C4-C5 162°; C3-C4-C5-O6 121°; C3-C4-C7-C8 154°; C4-C7-C8-O9 50°; hydrogen bond O9-H···O6 2.22 Å, 0.031
4: C1-C2-C3-C4 -122°; C2-C3-C4-C5 61°; C3-C4-C5-O6 112°; C3-C4-C7-C8 157°; C4-C7-C8-O9 51°; hydrogen bond O9-H···O6 2.23 Å, 0.039
5: C1-C2-C3-C4 -123°; C2-C3-C4-C5 -70°; C3-C4-C5-O6 128°; C3-C4-C7-C8 60°; C4-C7-C8-O9 55°, 0.047

C=CC[C@@H](C=O)COC:

1: C1-C2-C3-C4 -116°; C2-C3-C4-C5 -65°; C3-C4-C5-O6 126°; C3-C4-C7-O8 59°; C4-C7-O8-C9 -178°, 0.000
2: C1-C2-C3-C4 112°; C2-C3-C4-C5 -66°; C3-C4-C5-O6 131°; C3-C4-C7-O8 55°; C4-C7-O8-C9 179°, 0.014
3: C1-C2-C3-C4 121°; C2-C3-C4-C5 169°; C3-C4-C5-O6 0°; C3-C4-C7-O8 174°; C4-C7-O8-C9 -180°, 0.014
4: C1-C2-C3-C4 115°; C2-C3-C4-C5 175°; C3-C4-C5-O6 -142°; C3-C4-C7-O8 -61°; C4-C7-O8-C9 179°, 0.024
5: C1-C2-C3-C4 4°; C2-C3-C4-C5 65°; C3-C4-C5-O6 -154°; C3-C4-C7-O8 -62°; C4-C7-O8-C9 -177°, 0.024